**Tautomeric equilibria (computed, gas phase, 298.15 K, machine-learned potential, ±0.6 kcal/mol)**

tautomer A	tautomer B	ΔH (A to B) (kcal/mol)	ΔG (A to B) (kcal/mol)	B at equilibrium (%)
C=C(O)N=C1CC=CC(=S)C1	CC(=O)Nc1cccc(S)c1	-49.1	-50.1	>99
CC(=O)NC1=CC(=S)CC=C1	CC(=O)Nc1cccc(S)c1	-22.8	-22.6	>99
CC(=O)N=C1C=CCC(S)=C1	CC(=O)Nc1cccc(S)c1	-27.9	-27.9	>99
CC(=O)N=C1C=CCC(=S)C1	CC(=O)Nc1cccc(S)c1	-33.4	-33.5	>99
CC(O)=Nc1cccc([N+](=O)[O-])c1	CC(=O)Nc1cccc([N+](=O)[O-])c1	-9.7	-10.2	>99
C=C(O)Nc1cccc([N+](=O)[O-])c1	CC(=O)Nc1cccc([N+](=O)[O-])c1	-24.2	-24.8	>99
C=C(O)Oc1cccc(C(=C)O)c1	CC(=O)Oc1cccc(C(C)=O)c1	-36.6	-37.4	>99
C=C(O)c1cccc(OC(C)=O)c1	CC(=O)Oc1cccc(C(C)=O)c1	-12.2	-12.6	>99
C=C(O)Oc1cccc(C(C)=O)c1	CC(=O)Oc1cccc(C(C)=O)c1	-24.7	-25.2	>99
C=C(O)Oc1cccc(C)c1	CC(=O)Oc1cccc(C)c1	-24.2	-24.8	>99
C=C(O)Oc1cccc(N(C)C)c1	CC(=O)Oc1cccc(N(C)C)c1	-24.0	-24.5	>99
C=C(O)c1cccc(C(=O)O)c1	CC(=O)c1cccc(C(=O)O)c1	-12.2	-12.5	>99